Table of single atoms of C, H and S, C7H6S8, computed

Start (Å):
S -2.63 -1.66 -0.01
C -0.08 -1.69 -0.07
S 1.19 -1.77 0.04
H 2.45 -1.76 0.11
C 2.65 -0.73 -0.15
S 2.61 0.46 0.04
H 2.60 1.80 0.01
C 1.29 1.65 0.04
S 0.11 1.81 0.10
H -1.03 1.79 0.05
C -2.34 1.75 0.02
S -2.59 0.81 -0.04
H -2.68 -0.61 -0.02
C -2.49 -1.90 -1.33
S -2.68 -1.81 -2.68
H -2.70 1.72 -1.31
C -2.62 1.72 -2.64
S 2.57 -1.75 -1.32
H 2.59 -1.84 -2.68
C 2.52 1.79 -1.26
S 2.62 1.79 -2.62

Relaxed: C3H3S4, C2H3S, CS2 (carbon disulfide) and CS
Energy released: 9145 kJ/mol, ±2%

Heated to 2200 K, 1.5 ps at each temperature: C3H4S3, C2H2S2, CS2 and CS